Computed bond dissociation enthalpies (isolated molecules, 298.15 K, some bonds left out, from a machine-learned potential, ±0.5 kcal/mol)

**CC(C)(C)N1CCC(CO)C1**

bond	radicals formed	bond dissociation enthalpy (kcal/mol)
O-H	CC(C)(C)N1CCC(C[O])C1 + hydrogen atom ([H])	106.6
C-H	[CH2]C(C)(C)N1CCC(CO)C1 + hydrogen atom ([H])	102.1
C-H	CC(C)(C)N1CC[C](CO)C1 + hydrogen atom ([H])	99.3
C-H	CC(C)(C)N1C[CH]C(CO)C1 + hydrogen atom ([H])	98.0
C-O	[CH2]C1CCN(C(C)(C)C)C1 + hydroxyl radical ([OH])	97.4
C-H	CC(C)(C)N1CCC([CH]O)C1 + hydrogen atom ([H])	93.3
C-H	CC(C)(C)N1[CH]CC(CO)C1 + hydrogen atom ([H])	92.3
C-H	CC(C)(C)N1[CH]C(CO)CC1 + hydrogen atom ([H])	91.1
C-C	CC(C)(C)N1C[CH]CC1 + [CH2]O	87.2
C-C	methyl radical ([CH3]) + C[C](C)N1CCC(CO)C1	81.7
C-N	tert-butyl radical (C[C](C)C) + OCC1CC[N]C1	77.6

**C=CCC(OC(C)=O)C1CO1**

bond	radicals formed	bond dissociation enthalpy (kcal/mol)
C-H	[CH]=CCC(OC(C)=O)C1CO1 + hydrogen atom ([H])	111.3
C-H	C=[C]CC(OC(C)=O)C1CO1 + hydrogen atom ([H])	108.6
C-H	C=CCC(OC(C)=O)C1[CH]O1 + hydrogen atom ([H])	104.4
C-H	C=CCC(OC(C)=O)[C]1CO1 + hydrogen atom ([H])	103.8
C-C	vinyl radical ([CH]=C) + [CH2]C(OC(C)=O)C1CO1	101.7
C-O	C=CCC([O])C1CO1 + acetyl radical (C[C]=O)	100.7
C-H	[CH2]C(=O)OC(CC=C)C1CO1 + hydrogen atom ([H])	98.9
C-H	C=CC[C](OC(C)=O)C1CO1 + hydrogen atom ([H])	98.0
C-C	C=CC[CH]OC(C)=O + [CH]1CO1	95.4
C-C	C=CCC(O[C]=O)C1CO1 + methyl radical ([CH3])	94.2
C-H	C=C[CH]C(OC(C)=O)C1CO1 + hydrogen atom ([H])	87.5
C-O	C=CC[CH]C1CO1 + CC([O])=O	87.4
C-C	allyl radical ([CH2]C=C) + CC(=O)O[CH]C1CO1	73.1

**CCc1ccnc(NC(C)=O)c1**

bond	radicals formed	bond dissociation enthalpy (kcal/mol)
C-H	CCc1[c]cnc(NC(C)=O)c1 + hydrogen atom ([H])	114.2
C-H	CCc1[c]c(NC(C)=O)ncc1 + hydrogen atom ([H])	113.9
C-N	CCc1c[c]ncc1 + CC([NH])=O	111.1
C-H	CCc1c[c]nc(NC(C)=O)c1 + hydrogen atom ([H])	107.9
N-H	CCc1ccnc([N]C(C)=O)c1 + hydrogen atom ([H])	104.5
C-C	ethyl radical ([CH2]C) + CC(=O)Nc1c[c]ccn1	102.9
C-H	[CH2]Cc1ccnc(NC(C)=O)c1 + hydrogen atom ([H])	102.0
C-H	[CH2]C(=O)Nc1cc(CC)ccn1 + hydrogen atom ([H])	97.9
C-C	CCc1ccnc(N[C]=O)c1 + methyl radical ([CH3])	88.4
C-H	C[CH]c1ccnc(NC(C)=O)c1 + hydrogen atom ([H])	88.1
C-N	CCc1ccnc([NH])c1 + acetyl radical (C[C]=O)	87.5
C-C	methyl radical ([CH3]) + [CH2]c1ccnc(NC(C)=O)c1	79.0

**CC(=O)C(=O)CCC=O**

bond	radicals formed	bond dissociation enthalpy (kcal/mol)
C-H	[CH2]C(=O)C(=O)CCC=O + hydrogen atom ([H])	95.2
C-H	CC(=O)C(=O)[CH]CC=O + hydrogen atom ([H])	92.5
C-H	CC(=O)C(=O)C[CH]C=O + hydrogen atom ([H])	91.3
C-H	CC(=O)C(=O)CC[C]=O + hydrogen atom ([H])	90.3
C-C	methyl radical ([CH3]) + O=[C]C(=O)CCC=O	85.5
C-C	CC(=O)[C]=O + [CH2]CC=O	85.2
C-C	[CH2]CC(=O)C(C)=O + formyl radical ([CH]=O)	84.7
C-C	[CH2]C(=O)C(C)=O + [CH2]C=O	77.2
C-C	acetyl radical (C[C]=O) + O=[C]CCC=O	74.8

**O=C(O)CCc1cccc(-c2ccco2)c1**

bond	radicals formed	bond dissociation enthalpy (kcal/mol)
C-C	O=C(O)CCc1c[c]ccc1 + [c]1ccco1	127.7
C-H	O=C(O)CCc1cccc(-c2[c]cco2)c1 + hydrogen atom ([H])	119.7
C-H	O=C(O)CCc1cccc(-c2c[c]co2)c1 + hydrogen atom ([H])	119.7
C-H	O=C(O)CCc1cccc(-c2cc[c]o2)c1 + hydrogen atom ([H])	119.6
C-H	O=C(O)CCc1cc[c]c(-c2ccco2)c1 + hydrogen atom ([H])	113.0
C-H	O=C(O)CCc1[c]c(-c2ccco2)ccc1 + hydrogen atom ([H])	112.6
C-H	O=C(O)CCc1[c]ccc(-c2ccco2)c1 + hydrogen atom ([H])	112.5
C-H	O=C(O)CCc1c[c]cc(-c2ccco2)c1 + hydrogen atom ([H])	112.4
O-H	[O]C(=O)CCc1cccc(-c2ccco2)c1 + hydrogen atom ([H])	109.7
C-O	O=[C]CCc1cccc(-c2ccco2)c1 + hydroxyl radical ([OH])	109.3
C-C	[CH2]CC(=O)O + [c]1cccc(-c2ccco2)c1	103.2
C-H	O=C(O)[CH]Cc1cccc(-c2ccco2)c1 + hydrogen atom ([H])	93.9
C-C	O=[C]O + [CH2]Cc1cccc(-c2ccco2)c1	93.7
C-H	O=C(O)C[CH]c1cccc(-c2ccco2)c1 + hydrogen atom ([H])	88.7
C-C	[CH2]C(=O)O + [CH2]c1cccc(-c2ccco2)c1	74.5

**CC(CCl)O[N+](=O)[O-]**

bond	radicals formed	bond dissociation enthalpy (kcal/mol)
C-H	[CH2]C(CCl)O[N+](=O)[O-] + hydrogen atom ([H])	103.7
C-H	CC([CH]Cl)O[N+](=O)[O-] + hydrogen atom ([H])	97.6
C-Cl	[CH2]C(C)O[N+](=O)[O-] + chlorine atom ([Cl])	83.8
C-O	C[CH]CCl + [O][N+](=O)[O-]	81.1
N-O	CC([O])CCl + O=[N+][O-]	41.2

**O=[N+]([O-])c1cc(O)nc(Cl)n1**

bond	radicals formed	bond dissociation enthalpy (kcal/mol)
C-H	O=[N+]([O-])c1[c]c(O)nc(Cl)n1 + hydrogen atom ([H])	119.3
C-O	O=[N+]([O-])c1c[c]nc(Cl)n1 + hydroxyl radical ([OH])	118.3
O-H	[O]c1cc([N+](=O)[O-])nc(Cl)n1 + hydrogen atom ([H])	106.8
C-Cl	O=[N+]([O-])c1cc(O)n[c]n1 + chlorine atom ([Cl])	93.7
C-N	O=[N+][O-] + Oc1c[c]nc(Cl)n1	63.9

**C=Cc1cc2c(c(F)c1CC)SCCC2**

bond	radicals formed	bond dissociation enthalpy (kcal/mol)
C-F	C=Cc1cc2c([c]c1CC)SCCC2 + fluorine atom ([F])	125.7
C-C	vinyl radical ([CH]=C) + CCc1[c]cc2c(c1F)SCCC2	115.4
C-H	C=Cc1[c]c2c(c(F)c1CC)SCCC2 + hydrogen atom ([H])	112.2
C-H	[CH]=Cc1cc2c(c(F)c1CC)SCCC2 + hydrogen atom ([H])	111.0
C-C	C=Cc1[c]c(F)c2c(c1)CCCS2 + ethyl radical ([CH2]C)	103.4
C-H	[CH2]Cc1c(C=C)cc2c(c1F)SCCC2 + hydrogen atom ([H])	101.7
C-H	C=[C]c1cc2c(c(F)c1CC)SCCC2 + hydrogen atom ([H])	100.8
C-H	C=Cc1cc2c(c(F)c1CC)SC[CH]C2 + hydrogen atom ([H])	98.6
C-H	C=Cc1cc2c(c(F)c1CC)S[CH]CC2 + hydrogen atom ([H])	91.5
C-H	C=Cc1cc2c(c(F)c1[CH]C)SCCC2 + hydrogen atom ([H])	89.7
C-H	C=Cc1cc2c(c(F)c1CC)SCC[CH]2 + hydrogen atom ([H])	85.4
C-C	[CH2]c1c(C=C)cc2c(c1F)SCCC2 + methyl radical ([CH3])	77.5